**Conformers (computed, gas phase, atoms numbered as in the SMILES, hydrogens last, from a machine-learned potential, ±0.4 kJ/mol)**

FC/C=C/C=C/C=C/CCl:

{"conformer": "1", "shape": "F1-C2-C3-C4 -1°; C3-C4-C5-C6 180°; C5-C6-C7-C8 -179°; C7-C8-C9-Cl10 118°", "delta_e_kj_per_mol": 0.0}
{"conformer": "2", "shape": "F1-C2-C3-C4 -119°; C3-C4-C5-C6 -179°; C5-C6-C7-C8 28°; C7-C8-C9-Cl10 -118°", "delta_e_kj_per_mol": 12.5}
{"conformer": "3", "shape": "F1-C2-C3-C4 -1°; C3-C4-C5-C6 179°; C5-C6-C7-C8 -30°; C7-C8-C9-Cl10 -115°", "delta_e_kj_per_mol": 12.6}
{"conformer": "4", "shape": "F1-C2-C3-C4 -1°; C3-C4-C5-C6 -30°; C5-C6-C7-C8 179°; C7-C8-C9-Cl10 -118°", "delta_e_kj_per_mol": 12.8}
{"conformer": "5", "shape": "F1-C2-C3-C4 -119°; C3-C4-C5-C6 -179°; C5-C6-C7-C8 31°; C7-C8-C9-Cl10 1°", "delta_e_kj_per_mol": 15.9}

FC/C=C/C=C/C=C\CCl:

{"conformer": "1", "shape": "F1-C2-C3-C4 0°; C3-C4-C5-C6 -179°; C5-C6-C7-C8 -179°; C7-C8-C9-Cl10 -116°", "delta_e_kj_per_mol": 0.0}
{"conformer": "2", "shape": "F1-C2-C3-C4 0°; C3-C4-C5-C6 -179°; C5-C6-C7-C8 39°; C7-C8-C9-Cl10 -101°", "delta_e_kj_per_mol": 8.0}
{"conformer": "3", "shape": "F1-C2-C3-C4 1°; C3-C4-C5-C6 -180°; C5-C6-C7-C8 -41°; C7-C8-C9-Cl10 -133°", "delta_e_kj_per_mol": 12.0}
{"conformer": "4", "shape": "F1-C2-C3-C4 123°; C3-C4-C5-C6 -28°; C5-C6-C7-C8 -178°; C7-C8-C9-Cl10 -111°", "delta_e_kj_per_mol": 12.0}
{"conformer": "5", "shape": "F1-C2-C3-C4 123°; C3-C4-C5-C6 -28°; C5-C6-C7-C8 179°; C7-C8-C9-Cl10 111°", "delta_e_kj_per_mol": 12.2}

FC/C=C/C=C\C=C/CCl:

{"conformer": "1", "shape": "F1-C2-C3-C4 121°; C3-C4-C5-C6 -180°; C5-C6-C7-C8 -178°; C7-C8-C9-Cl10 -114°", "delta_e_kj_per_mol": 0.0}
{"conformer": "2", "shape": "F1-C2-C3-C4 -122°; C3-C4-C5-C6 174°; C5-C6-C7-C8 -55°; C7-C8-C9-Cl10 122°", "delta_e_kj_per_mol": 4.6}
{"conformer": "3", "shape": "F1-C2-C3-C4 -121°; C3-C4-C5-C6 175°; C5-C6-C7-C8 -53°; C7-C8-C9-Cl10 -127°", "delta_e_kj_per_mol": 7.7}
{"conformer": "4", "shape": "F1-C2-C3-C4 1°; C3-C4-C5-C6 40°; C5-C6-C7-C8 -170°; C7-C8-C9-Cl10 -108°", "delta_e_kj_per_mol": 12.1}
{"conformer": "5", "shape": "F1-C2-C3-C4 -1°; C3-C4-C5-C6 -41°; C5-C6-C7-C8 171°; C7-C8-C9-Cl10 -118°", "delta_e_kj_per_mol": 12.5}

FC/C=C/C=C\C=C\CCl:

{"conformer": "1", "shape": "F1-C2-C3-C4 0°; C3-C4-C5-C6 180°; C5-C6-C7-C8 178°; C7-C8-C9-Cl10 -118°", "delta_e_kj_per_mol": 0.0}
{"conformer": "2", "shape": "F1-C2-C3-C4 -123°; C3-C4-C5-C6 178°; C5-C6-C7-C8 180°; C7-C8-C9-Cl10 -1°", "delta_e_kj_per_mol": 2.7}
{"conformer": "3", "shape": "F1-C2-C3-C4 -122°; C3-C4-C5-C6 -176°; C5-C6-C7-C8 44°; C7-C8-C9-Cl10 114°", "delta_e_kj_per_mol": 11.5}
{"conformer": "4", "shape": "F1-C2-C3-C4 121°; C3-C4-C5-C6 -175°; C5-C6-C7-C8 44°; C7-C8-C9-Cl10 116°", "delta_e_kj_per_mol": 11.8}
{"conformer": "5", "shape": "F1-C2-C3-C4 -120°; C3-C4-C5-C6 175°; C5-C6-C7-C8 -41°; C7-C8-C9-Cl10 117°", "delta_e_kj_per_mol": 13.6}

C=C(C)[C@H]1C[C@H]1/C=C\OC:

{"conformer": "1", "shape": "C1-C2-C4-C5 25°; C5-C6-C7-C8 -147°; C7-C8-O9-C10 170°", "delta_e_kj_per_mol": 0.0}
{"conformer": "2", "shape": "C1-C2-C4-C5 24°; C5-C6-C7-C8 -145°; C7-C8-O9-C10 -175°", "delta_e_kj_per_mol": 0.0}
{"conformer": "3", "shape": "C1-C2-C4-C5 24°; C5-C6-C7-C8 -145°; C7-C8-O9-C10 165°", "delta_e_kj_per_mol": 0.1}
{"conformer": "4", "shape": "C1-C2-C4-C5 -116°; C5-C6-C7-C8 -145°; C7-C8-O9-C10 178°", "delta_e_kj_per_mol": 8.6}

C=C(C)[C@H]1C[C@@H]1/C=C/OC:

{"conformer": "1", "shape": "C1-C2-C4-C5 18°; C5-C6-C7-C8 28°; C7-C8-O9-C10 -1°", "delta_e_kj_per_mol": 0.0}
{"conformer": "2", "shape": "C1-C2-C4-C5 20°; C5-C6-C7-C8 -103°; C7-C8-O9-C10 1°", "delta_e_kj_per_mol": 0.6}
{"conformer": "3", "shape": "C1-C2-C4-C5 -95°; C5-C6-C7-C8 -104°; C7-C8-O9-C10 0°", "delta_e_kj_per_mol": 1.7}
{"conformer": "4", "shape": "C1-C2-C4-C5 20°; C5-C6-C7-C8 -100°; C7-C8-O9-C10 172°", "delta_e_kj_per_mol": 9.9}
{"conformer": "5", "shape": "C1-C2-C4-C5 -95°; C5-C6-C7-C8 26°; C7-C8-O9-C10 -176°", "delta_e_kj_per_mol": 10.6}